## Computed conformers (isolated molecules, atoms numbered as in the SMILES, hydrogens last, ±0.4 kJ/mol)

### N#Cc1oc(C[C@@H]2CNC[C@@H]3NCCCCC[C@H]23)cc1F

| conformer | shape | ΔE (kJ/mol) |
| --- | --- | --- |
| 1 | O4-C5-C6-C7 101°; C5-C6-C7-C8 62°; C6 on C7 equatorial; N12 on C11 equatorial; C17 on C18 axial | 0.00 |
| 2 | O4-C5-C6-C7 57°; C5-C6-C7-C8 -179°; C6 on C7 equatorial; N12 on C11 equatorial; C17 on C18 axial | 2.47 |
| 3 | O4-C5-C6-C7 60°; C5-C6-C7-C8 -178°; C6 on C7 equatorial; N12 on C11 equatorial; C17 on C18 axial | 2.47 |
| 4 | O4-C5-C6-C7 -151°; C5-C6-C7-C8 -177°; C6 on C7 equatorial; N12 on C11 equatorial; C17 on C18 axial | 7.59 |
| 5 | O4-C5-C6-C7 93°; C5-C6-C7-C8 -65°; C6 on C7 equatorial; N12 on C11 equatorial; C17 on C18 axial | 9.91 |

### N#Cc1oc(C[C@@H]2CNC[C@H]3NCCCCC[C@@H]23)cc1F

| conformer | shape | ΔE (kJ/mol) |
| --- | --- | --- |
| 1 | O4-C5-C6-C7 74°; C5-C6-C7-C8 179° | 0.00 |
| 2 | O4-C5-C6-C7 -62°; C5-C6-C7-C8 -65° | 0.82 |
| 3 | O4-C5-C6-C7 138°; C5-C6-C7-C8 -69° | 4.41 |
| 4 | O4-C5-C6-C7 89°; C5-C6-C7-C8 60° | 4.83 |

### N#Cc1oc(COB(O)O)nc1/C(N)=C(O)/N=N/c1cnno1

| conformer | shape | ΔE (kJ/mol) |
| --- | --- | --- |
| 1 | O4-C5-C6-O7 61°; C5-C6-O7-B8 142°; C6-O7-B8-O9 -1°; O7-B8-O9-H26 -180°; O7-B8-O10-H27 -1°; hydrogen bond O16-H···N18 1.97 Å | 0.00 |
| 2 | O4-C5-C6-O7 93°; C5-C6-O7-B8 76°; C6-O7-B8-O9 -13°; O7-B8-O9-H26 -16°; O7-B8-O10-H27 176°; hydrogen bond O9-H···N11 2.05 Å; hydrogen bond O16-H···N18 2.00 Å | 7.98 |
| 3 | O4-C5-C6-O7 53°; C5-C6-O7-B8 -96°; C6-O7-B8-O9 177°; O7-B8-O9-H26 180°; O7-B8-O10-H27 179°; hydrogen bond O16-H···N18 1.99 Å | 11.65 |
| 4 | O4-C5-C6-O7 61°; C5-C6-O7-B8 -157°; C6-O7-B8-O9 0°; O7-B8-O9-H26 179°; O7-B8-O10-H27 180°; hydrogen bond O16-H···N18 1.97 Å | 16.61 |
| 5 | O4-C5-C6-O7 62°; C5-C6-O7-B8 -176°; C6-O7-B8-O9 180°; O7-B8-O9-H26 -180°; O7-B8-O10-H27 0°; hydrogen bond O16-H···N18 1.97 Å | 21.27 |

### N#Cc1oc(COB(O)O)nc1/C(N)=C(O)/N=N\c1cnno1

| conformer | shape | ΔE (kJ/mol) |
| --- | --- | --- |
| 1 | O4-C5-C6-O7 50°; C5-C6-O7-B8 -99°; C6-O7-B8-O9 177°; O7-B8-O9-H26 179°; O7-B8-O10-H27 180°; hydrogen bond O16-H···N11 1.81 Å | 0.00 |
| 2 | O4-C5-C6-O7 25°; C5-C6-O7-B8 67°; C6-O7-B8-O9 179°; O7-B8-O9-H26 179°; O7-B8-O10-H27 180°; hydrogen bond O16-H···N11 1.81 Å | 1.06 |
| 3 | O4-C5-C6-O7 -70°; C5-C6-O7-B8 -74°; C6-O7-B8-O9 -172°; O7-B8-O9-H26 -178°; O7-B8-O10-H27 9°; hydrogen bond O16-H···N11 1.83 Å | 3.33 |
| 4 | O4-C5-C6-O7 -72°; C5-C6-O7-B8 -74°; C6-O7-B8-O9 -172°; O7-B8-O9-H26 2°; O7-B8-O10-H27 10°; hydrogen bond O16-H···N11 1.85 Å | 8.92 |
| 5 | O4-C5-C6-O7 -55°; C5-C6-O7-B8 175°; C6-O7-B8-O9 -178°; O7-B8-O9-H26 1°; O7-B8-O10-H27 2° | 17.49 |